Isomers (computed, gas phase, 298.15 K, machine-learned potential, ±1.2 kJ/mol)

**C8H8N2O2**

isomer: ΔH relative to the lowest isomer listed (kJ/mol)
O=[N+]([O-])C/C=C/c1ccncc1: 0
O=[N+]([O-])C/C=C\c1ccncc1: 6

**C11H9N7O5**

O=C(NCC(=O)c1n[nH]c([N+](=O)[O-])n1)c1cc(/C=N/O)ccn1: 0
O=C(NCC(=O)c1n[nH]c([N+](=O)[O-])n1)c1cc(/C=N\O)ccn1: 10